Proton affinities, computed (isolated molecules, 298.15 K, machine-learned potential, ±0.5 kcal/mol)

Cc1c(B(O)O)ccc2cc(NCc3csnn3)c3[nH]ncc3c12:

ion formed                                      atom  proton affinity (kcal/mol)
Cc1c(B(O)O)ccc2cc(NCc3csnn3)c3[nH][nH+]cc3c12   N     223.4
Cc1c(B(O)O)ccc2cc(NCc3csn[nH+]3)c3[nH]ncc3c12   N     214.1
Cc1c(B(O)O)ccc2cc([NH2+]Cc3csnn3)c3[nH]ncc3c12  N     213.7
Cc1c(B(O)O)ccc2cc(NCc3cs[nH+]n3)c3[nH]ncc3c12   N     206.7
Cc1c(B(O)[OH2+])ccc2cc(NCc3csnn3)c3[nH]ncc3c12  O     191.7

COC1CCC(Cl)NC1:

ion formed           atom  proton affinity (kcal/mol)
COC1CCC(Cl)[NH2+]C1  N     221.0

NC(=O)C1CCCCC1C(F)(F)F:

ion formed                  atom  proton affinity (kcal/mol)
NC(=[OH+])C1CCCCC1C(F)(F)F  O     209.6

COP(=O)(OC)c1ccc(-c2ccccc2)o1:

ion formed                         atom  proton affinity (kcal/mol)
COP(=[OH+])(OC)c1ccc(-c2ccccc2)o1  O     217.2
COP(=O)([OH+]C)c1ccc(-c2ccccc2)o1  O     189.2

ONCCn1cnnc1:

ion formed        atom  proton affinity (kcal/mol)
ONCCn1cn[nH+]c1   N     227.4
O[NH2+]CCn1cnnc1  N     198.8
[OH2+]NCCn1cnnc1  O     180.8

CC(C)(C)OCCc1cnc[nH]1:

ion formed                 atom  proton affinity (kcal/mol)
CC(C)(C)OCCc1c[nH+]c[nH]1  N     237.9
CC(C)(C)[OH+]CCc1cnc[nH]1  O     206.6

COC1C(=O)NC(=O)C1CCO:

ion formed                atom  proton affinity (kcal/mol)
COC1C(=O)NC(=[OH+])C1CCO  O     212.5
C[OH+]C1C(=O)NC(=O)C1CCO  O     203.6
COC1C(=[OH+])NC(=O)C1CCO  O     201.8

NCC(N)C(=O)NCC(=O)O:

ion formed                atom  proton affinity (kcal/mol)
NC(C[NH3+])C(=O)NCC(=O)O  N     232.2
NCC([NH3+])C(=O)NCC(=O)O  N     227.4
NCC(N)C(=[OH+])NCC(=O)O   O     224.2